Conformers of Cc1ccc(C=C=CCCN)cc1 (calculated, isolated molecules, atoms numbered as in the SMILES, hydrogens last, ±0.4 kJ/mol):

conformer	shape	energy above the lowest (kJ/mol)
1	C4-C5-C6-C7 -6°; C7-C8-C9-C10 9°; C8-C9-C10-N11 68°; C9-C10-N11-H25 170°	0.0
2	C4-C5-C6-C7 -3°; C7-C8-C9-C10 -114°; C8-C9-C10-N11 63°; C9-C10-N11-H25 179°	4.3
3	C4-C5-C6-C7 -176°; C7-C8-C9-C10 3°; C8-C9-C10-N11 179°; C9-C10-N11-H25 -176°	5.2
4	C4-C5-C6-C7 0°; C7-C8-C9-C10 106°; C8-C9-C10-N11 59°; C9-C10-N11-H25 171°	5.7
5	C4-C5-C6-C7 1°; C7-C8-C9-C10 126°; C8-C9-C10-N11 63°; C9-C10-N11-H25 70°	5.8